## Calculated geometry (isolated molecules, Å, at the energy minimum)

27
C11H13NO2
H -3.8258 0.5677 -2.5870
C 1.5048 -0.0320 2.5086
H -2.6869 1.1118 -0.6782
H 3.7549 -0.7745 1.9298
H -4.0684 -0.6103 -1.2731
O -2.3974 -0.9321 -2.4615
H 1.1575 -2.0173 1.6414
H 2.6341 1.7686 -0.1964
H -0.0302 -1.5526 2.9731
N 3.5645 -0.0787 1.2051
C -0.1348 -0.7617 -1.9133
C -1.4421 -0.3023 -1.7275
H 1.9169 -0.5509 -1.3555
H 0.9660 0.7518 3.0308
H -0.8218 2.1155 0.5521
H 0.0356 -1.5677 -2.6125
C -1.6881 0.7364 -0.8378
C -0.6211 1.3057 -0.1381
O 2.0080 -1.0671 3.3434
H 1.4895 2.3063 1.0398
H -4.3317 -1.0934 -2.9625
C 2.4078 0.4115 1.4018
C 0.9128 -1.3717 2.4752
C 1.8358 1.4428 0.4683
C 0.9074 -0.1862 -1.2123
C -3.7276 -0.4811 -2.3018
C 0.6805 0.8613 -0.3117

Structure: COc1ccc(CC(=N)[C@H]2CO2)cc1

27
C7H15NO2SSi
N -1.7032 -2.2911 -0.1303
H -0.0420 1.8711 -0.3549
H 1.5872 -0.2328 -2.2438
H 1.1637 -1.9003 -1.8394
H -3.5135 0.6224 -1.5864
H -0.4918 0.1370 1.4681
H -4.4915 1.2329 -0.2249
H 3.5647 0.7128 0.6726
H 2.2362 1.3007 1.6682
C -1.1188 -1.3269 0.1363
O -2.3068 1.8947 1.4527
C -3.5652 0.7375 -0.5074
C -0.3351 -0.1339 0.4199
H -3.4725 -0.2183 -0.0008
H 2.9150 -2.3026 1.2809
C 1.8752 -1.9848 1.3700
C 2.4984 0.9446 0.6709
O -2.3834 3.0328 -0.7584
S -2.2860 1.8323 0.0190
C 1.7979 -1.0575 -1.5616
H 2.8357 -1.3552 -1.7177
H 1.7020 -1.6984 2.4080
Si 1.5209 -0.5736 0.2138
C -0.7506 1.0476 -0.4561
H 1.2410 -2.8429 1.1452
H -0.8225 0.7881 -1.5118
H 2.3450 1.7637 -0.0323

Structure: C[Si](C)(C)[C@H](C#N)CS(C)(=O)=O

18
C5H9FN2S
H -2.7623 -0.9251 -1.5726
H -0.6616 -0.3355 1.9122
C -2.5120 -0.0142 -1.0257
H 2.8043 1.0474 1.7711
H -2.2455 0.7468 -1.7587
C 2.7316 0.6816 0.7504
H 3.4163 -0.1368 0.5570
H -3.3934 0.3066 -0.4785
H -2.3600 0.3467 1.6425
H -0.3998 -1.3286 -1.5769
C -1.3712 -0.2701 -0.0900
S 2.2089 -1.4637 -1.3886
F 3.0781 1.7360 -0.0803
C 1.0950 -0.6237 -0.4950
N 1.4056 0.2489 0.5034
C -1.4530 -0.0663 1.2306
N -0.2380 -0.7791 -0.7487
H 0.6571 0.8292 0.8477

Structure: C=C(C)NC(=S)NCF

15
C4H6BrN3O
Br 0.9013 1.6054 3.8929
N -0.2691 -1.6015 -1.4536
H 0.7939 0.1165 -1.8293
C -0.0281 -0.1891 -1.1788
H 0.5811 -2.1364 -1.3228
C 0.0808 1.0743 1.1219
N 1.5306 -0.3844 2.1011
C 0.8354 0.7081 2.2656
C 0.3833 0.0914 0.2387
H -0.5552 1.9264 0.9804
H -1.9485 0.3992 -0.8966
O 1.2401 -0.7853 0.7951
H -0.9456 -1.9708 -0.7953
N -1.1609 0.6544 -1.4803
H -1.4391 0.4918 -2.4390

Structure: NC(N)c1cc(Br)no1

31
C13H16S2
C -3.0703 -2.4003 0.9237
C -1.2097 -0.7798 0.0407
H -0.7103 -4.0081 -0.3092
H -0.8255 -0.6650 1.0570
H 0.3063 1.5138 -0.6094
C 4.3335 2.3399 -0.5581
H -0.5385 -3.1517 1.2340
C -1.2256 -3.3896 0.4210
H -2.8811 -1.8970 1.8724
H 5.0464 1.5289 -0.5518
H 2.9590 -0.0075 -0.9351
H 3.5532 5.6017 -0.4139
C 2.3109 0.8512 -0.8026
C 2.9813 2.1312 -0.6789
H -3.1168 -4.4753 0.2273
H -4.0910 -2.1949 0.6102
C -1.9300 -2.1086 -0.0782
C -2.2897 1.4235 0.4844
H 5.6898 4.0762 -0.3340
C 4.6798 3.7118 -0.4395
C -2.0952 0.3686 -0.3071
S 2.1341 3.6348 -0.6613
H -2.5847 0.3123 -1.2739
H -2.6048 -4.3806 1.9211
C -2.5908 -3.8683 0.9624
S 0.2272 -0.8609 -1.0895
H -2.9420 2.2340 0.1936
H -1.7981 1.4976 1.4460
H -2.2832 -2.2438 -1.1036
C 3.5858 4.5274 -0.4775
C 0.9803 0.6784 -0.7702

Structure: C=C[C@H](S/C=C/c1cccs1)C1CCC1